Calculated vibrations (gas phase, harmonic):

C=Cc1cnc(Cc2ccccc2)cn1, C13H12N2

Vibrational wavenumbers, cm⁻¹: 16, 26, 43, 87, 145, 178, 222, 274, 330, 354, 410, 413, 434, 477, 482, 575, 613, 628, 653, 679, 710, 737, 777, 807, 843, 862, 877, 916, 937, 946, 959, 959, 991, 1007, 1014, 1018, 1049, 1051, 1052, 1099, 1160, 1173, 1201, 1216, 1223, 1238, 1272, 1315, 1328, 1340, 1342, 1357, 1378, 1451, 1479, 1489, 1522, 1532, 1569, 1618, 1633, 1653, 1682, 3053, 3106, 3159, 3164, 3170, 3170, 3174, 3177, 3187, 3196, 3208, 3258
Zero-point energy: 137.0 kcal/mol
Entropy at 298.15 K (vibrations below 60 cm^-1 counted as 60): 466.3 J/(mol K)
Rotational constants (GHz): 1.548, 0.284, 0.281

C=Cc1cnc(F)cn1, C6H5FN2

Vibrational wavenumbers, cm⁻¹: 80, 149, 203, 345, 410, 430, 435, 520, 580, 649, 671, 754, 806, 887, 927, 948, 960, 1013, 1045, 1051, 1207, 1251, 1295, 1324, 1334, 1371, 1453, 1517, 1596, 1619, 1686, 3161, 3174, 3187, 3198, 3260
Zero-point energy: 63.6 kcal/mol
Entropy at 298.15 K (vibrations below 60 cm^-1 counted as 60): 354.3 J/(mol K)
Rotational constants (GHz): 5.366, 1.042, 0.872

CC(=O)Nc1cnc(N)cn1, C6H8N4O

Vibrational wavenumbers, cm⁻¹: 26, 50, 72, 156, 163, 309, 331, 334, 394, 422, 430, 525, 535, 560, 607, 633, 643, 678, 789, 824, 895, 908, 961, 988, 1020, 1044, 1059, 1090, 1210, 1260, 1284, 1327, 1348, 1405, 1425, 1478, 1496, 1510, 1561, 1604, 1636, 1656, 1756, 3058, 3137, 3160, 3170, 3250, 3575, 3630, 3689
Zero-point energy: 93.0 kcal/mol
Entropy at 298.15 K (vibrations below 60 cm^-1 counted as 60): 420.4 J/(mol K)
Rotational constants (GHz): 3.737, 0.579, 0.503